A distorted molecule, computed positions (Å) and forces (eV/Å, ±0.009). Atoms in the order of the SMILES, hydrogens last

**CO/C(CCC#N)=N\C[Si](C)(C)C**

Energy above the relaxed shape: 9.907 eV

atom x y z Fx Fy Fz
C1 0.062 -2.472 -1.980 -3.973 -2.864 -1.439
O2 -0.670 -1.520 -1.162 1.070 -2.241 -1.528
C3 -0.384 -1.630 0.156 -5.167 9.832 0.201
C4 0.416 -2.476 0.792 5.148 -5.893 1.049
C5 1.066 -2.154 2.159 -6.853 -5.458 1.657
C6 2.020 -1.204 2.215 -9.687 -15.793 0.036
N7 2.495 -0.294 2.214 11.731 20.117 0.007
N8 -0.751 -0.595 0.871 -2.742 0.348 -1.561
C9 -1.715 0.477 0.120 3.762 1.982 5.209
Si10 -0.214 2.061 -0.238 -7.976 -2.574 1.126
C11 -1.447 3.199 -0.969 0.386 -5.738 -4.158
C12 0.256 2.701 1.305 7.288 -7.281 -3.620
C13 0.931 1.342 -1.281 2.056 -2.839 -2.240
H14 -0.200 -3.543 -1.572 1.029 1.806 -0.525
H15 1.132 -2.292 -1.979 -0.122 0.121 -0.540
H16 -0.558 -2.613 -3.068 2.250 1.188 2.767
H17 -0.014 -3.478 0.713 -0.069 -0.298 0.930
H18 1.170 -2.615 0.054 1.748 -0.472 -0.316
H19 0.003 -2.055 2.816 3.170 0.966 -1.184
H20 1.418 -3.081 2.651 0.085 0.121 -0.809
H21 -2.376 0.061 -0.561 -0.801 -0.771 -1.697
H22 -2.391 0.974 1.008 1.687 -1.299 -1.926
H23 -0.963 3.812 -1.550 2.440 4.855 -2.487
H24 -2.358 3.467 -0.685 -3.375 1.465 2.122
H25 -1.881 2.627 -2.129 1.149 0.643 3.135
H26 0.979 3.364 1.071 2.607 2.592 -0.186
H27 -0.260 2.940 2.004 -6.994 3.494 7.645
H28 0.840 1.772 1.881 -0.888 2.063 -1.669
H29 1.676 0.741 -0.680 -1.348 -0.482 -0.628
H30 0.429 0.864 -2.221 1.226 0.556 1.970
H31 1.649 2.033 -1.568 1.167 1.856 -1.341